## Calculated length of the C:C bond by substituent (isolated molecules)

substituent: molecule | length of the C:C bond (Å)
hydroxy: O=[N+]([O-])c1c[nH]c(O)n1 | 1.361
amino: Nc1nc([N+](=O)[O-])c[nH]1 | 1.361
acetamido: CC(=O)Nc1nc([N+](=O)[O-])c[nH]1 | 1.365
benzyl: O=[N+]([O-])c1c[nH]c(Cc2ccccc2)n1 | 1.366
hydroxymethyl: O=[N+]([O-])c1c[nH]c(CO)n1 | 1.367
vinyl: C=Cc1nc([N+](=O)[O-])c[nH]1 | 1.368
trifluoromethyl: O=[N+]([O-])c1c[nH]c(C(F)(F)F)n1 | 1.369
cyano: N#Cc1nc([N+](=O)[O-])c[nH]1 | 1.370
carbamoyl: NC(=O)c1nc([N+](=O)[O-])c[nH]1 | 1.372
nitro: O=[N+]([O-])c1c[nH]c([N+](=O)[O-])n1 | 1.373
methoxycarbonyl: COC(=O)c1nc([N+](=O)[O-])c[nH]1 | 1.373
formyl: O=Cc1nc([N+](=O)[O-])c[nH]1 | 1.375